Reaction energies, computed (gas phase, 298.15 K, machine-learned potential, ±0.7 kcal/mol)

reaction	heat of reaction (kcal/mol)	ΔG (kcal/mol)
C=C(O)CSC + 1,3-butadiene (C=CC=C) -> CSCC1(O)CC=CCC1	-36.3	-21.4
C=C(O)CSC + hydrogen chloride (Cl) -> CSCC(C)(O)Cl	-16.5	-5.6
C=C(O)CSC + bromine (BrBr) -> CSCC(O)(Br)CBr	-25.7	-14.3
C=C(O)CSC + methane (C) -> vinyl alcohol (C=CO) + CCSC	9.3	7.0
C=C(O)CSC + water (O) -> CSCC(C)(O)O	-17.5	-6.0
C=C(O)CSC + hydrogen peroxide (OO) -> C=C(O)CS(C)=O + water (O)	-54.2	-52.2
C=C(O)CSC + chlorine (ClCl) -> C=C(O)C(Cl)SC + hydrogen chloride (Cl)	-26.2	-25.4
C=C(O)CSC + hydrogen bromide (Br) -> CSCC(C)(O)Br	-17.6	-6.7
O=C(OCc1ccccc1)C(O)CO -> C=C(O)C(=O)OCc1ccccc1 + water (O)	4.7	-6.6
O=C(OCc1ccccc1)C(O)CO -> O=CC(O)C(=O)OCc1ccccc1 + hydrogen ([H][H])	22.4	13.2
O=C(OCc1ccccc1)C(O)CO -> O=C(C=CO)OCc1ccccc1 + water (O)	-1.1	-11.9
O=C(OCc1ccccc1)C(O)CO + nitric acid (O[N+](=O)[O-]) -> O=C(OCc1cccc([N+](=O)[O-])c1)C(O)CO + water (O)	-29.6	-27.9
O=C(OCc1ccccc1)C(O)CO + chlorine (ClCl) -> O=C(OCc1ccccc1)C(O)C(O)Cl + hydrogen chloride (Cl)	-33.1	-32.2
O=C(OCc1ccccc1)C(O)CO + chlorine (ClCl) -> O=C(OCc1ccc(Cl)cc1)C(O)CO + hydrogen chloride (Cl)	-29.3	-28.6
O=C(OCc1ccccc1)C(O)CO -> O=C(CO)C(=O)OCc1ccccc1 + hydrogen ([H][H])	23.1	13.8
O=C(OCc1ccccc1)C(O)CO + chlorine (ClCl) -> O=C(OCc1cccc(Cl)c1)C(O)CO + hydrogen chloride (Cl)	-27.7	-27.5
FC(F)(F)CNCBr + methane (C) -> CCNCBr + fluoroform (FC(F)F)	6.4	4.5
FC(F)(F)CNCBr + hydrogen chloride (Cl) -> FC(F)(F)CNCCl + hydrogen bromide (Br)	2.4	2.3
FC(F)(F)CNCBr + chlorine (ClCl) -> FC(F)(F)CNC(Cl)Br + hydrogen chloride (Cl)	-24.9	-24.1
FC(F)(F)CNCBr + methane (C) -> CC(F)(F)F + CNCBr	0.0	-1.5
FC(F)(F)CNCBr + chlorine (ClCl) -> FC(F)(F)C(Cl)NCBr + hydrogen chloride (Cl)	-25.7	-24.9
FC(F)(F)CNCBr + ammonia (N) -> NCNCC(F)(F)F + hydrogen bromide (Br)	6.3	7.0
CC(=O)Nc1cnccc1[N+](=O)[O-] + chlorine (ClCl) -> CC(=O)Nc1c([N+](=O)[O-])ccnc1Cl + hydrogen chloride (Cl)	-26.3	-25.5
CC(=O)Nc1cnccc1[N+](=O)[O-] + water (O) -> acetic acid (CC(=O)O) + Nc1cnccc1[N+](=O)[O-]	-1.7	-3.2
CC(=O)Nc1cnccc1[N+](=O)[O-] + nitric acid (O[N+](=O)[O-]) -> CC(=O)Nc1c([N+](=O)[O-])ccnc1[N+](=O)[O-] + water (O)	-22.6	-20.6
CC(=O)Nc1cnccc1[N+](=O)[O-] + nitric acid (O[N+](=O)[O-]) -> CC(=O)Nc1cnc([N+](=O)[O-])cc1[N+](=O)[O-] + water (O)	-26.6	-25.1
CC(=O)Nc1cnccc1[N+](=O)[O-] + chlorine (ClCl) -> CC(=O)Nc1cnc(Cl)cc1[N+](=O)[O-] + hydrogen chloride (Cl)	-29.0	-28.4
CC(=O)Nc1cnccc1[N+](=O)[O-] + methane (C) -> ethane (CC) + O=CNc1cnccc1[N+](=O)[O-]	9.4	9.3
CC(=O)Nc1cnccc1[N+](=O)[O-] + chlorine (ClCl) -> O=C(CCl)Nc1cnccc1[N+](=O)[O-] + hydrogen chloride (Cl)	-25.4	-24.1
CC(=O)Nc1cnccc1[N+](=O)[O-] + 3 hydrogen ([H][H]) -> CC(=O)Nc1cnccc1N + 2 water (O)	-116.4	-112.7
C=CC1CC1C#CC + hydrogen bromide (Br) -> CC#CC1CC1C(C)Br	-19.8	-8.9
C=CC1CC1C#CC + bromine (BrBr) -> CC#CC1CC1C(Br)CBr	-29.1	-17.6
C=CC1CC1C#CC + hydrogen ([H][H]) -> C=CCCCC#CC	-33.7	-25.8
C=CC1CC1C#CC + methane (C) -> ethylene (C=C) + CC#CC1CC1C	5.8	4.9
C=CC1CC1C#CC + chlorine (ClCl) -> C=CC1(Cl)CC1C#CC + hydrogen chloride (Cl)	-27.6	-27.1
C=CC1CC1C#CC + water (O) -> CC#CC1CC1C(C)O	-12.3	-0.3
C=CC1CC1C#CC + hydrogen bromide (Br) -> CC#CC1CC1CCBr	-17.3	-6.2
C=CC1CC1C#CC + hydrogen chloride (Cl) -> CC#CC1CC1C(C)Cl	-17.7	-6.9
CC(=S)c1ccc(C#N)cc1 + chlorine (ClCl) -> CC(=S)c1ccc(C#N)cc1Cl + hydrogen chloride (Cl)	-24.4	-24.3
CC(=S)c1ccc(C#N)cc1 + chlorine (ClCl) -> CC(=S)c1ccc(C#N)c(Cl)c1 + hydrogen chloride (Cl)	-27.0	-26.4
CC(=S)c1ccc(C#N)cc1 + chlorine (ClCl) -> N#Cc1ccc(C(=S)CCl)cc1 + hydrogen chloride (Cl)	-24.8	-24.3
CC(=S)c1ccc(C#N)cc1 + nitric acid (O[N+](=O)[O-]) -> CC(=S)c1ccc(C#N)cc1[N+](=O)[O-] + water (O)	-22.2	-21.1
CC(=S)c1ccc(C#N)cc1 + methane (C) -> ethane (CC) + N#Cc1ccc(C=S)cc1	6.2	5.1
CC(=S)c1ccc(C#N)cc1 + water (O) -> CC(=S)c1ccc(C(N)=O)cc1	-18.0	-6.7
CC(=S)c1ccc(C#N)cc1 + nitric acid (O[N+](=O)[O-]) -> CC(=S)c1ccc(C#N)c([N+](=O)[O-])c1 + water (O)	-23.1	-21.5
CC(=O)Nc1nc2c(c(Cl)c1N)CCCCC2 + chlorine (ClCl) -> Nc1c(NC(=O)CCl)nc2c(c1Cl)CCCCC2 + hydrogen chloride (Cl)	-26.2	-24.8
CC(=O)Nc1nc2c(c(Cl)c1N)CCCCC2 + water (O) -> acetic acid (CC(=O)O) + Nc1nc2c(c(Cl)c1N)CCCCC2	1.1	-0.7
CC(=O)Nc1nc2c(c(Cl)c1N)CCCCC2 + methane (C) -> ethane (CC) + Nc1c(NC=O)nc2c(c1Cl)CCCCC2	9.0	8.8
CC(=O)Nc1nc2c(c(Cl)c1N)CCCCC2 + chlorine (ClCl) -> CC(=O)Nc1nc2c(c(Cl)c1N)CCCCC2Cl + hydrogen chloride (Cl)	-29.5	-28.7